## Enthalpies of homolysis (computed, gas phase, 298.15 K, some bonds left out, ±2 kJ/mol)

### CSCC(=O)COC(C)=O

bond: radicals formed | enthalpy of homolysis (kJ/mol)
- C-O: CSCC(=O)C[O] + C[C]=O | 414.7
- C-H: [CH2]C(=O)OCC(=O)CSC + [H] | 410.5
- C-C: CSCC(=O)CO[C]=O + [CH3] | 402.1
- C-H: [CH2]SCC(=O)COC(C)=O + [H] | 395.1
- C-H: CSCC(=O)[CH]OC(C)=O + [H] | 373.7
- C-H: CS[CH]C(=O)COC(C)=O + [H] | 360.8
- C-C: CSC[C]=O + [CH2]OC(C)=O | 345.3
- C-O: [CH2]C(=O)CSC + CC([O])=O | 339.5
- C-C: [CH2]SC + CC(=O)OC[C]=O | 323.4
- C-S: [CH3] + CC(=O)OCC(=O)C[S] | 313.9
- C-S: C[S] + [CH2]C(=O)COC(C)=O | 283.8

### NCC1NCc2nscc2C1Cl

- C-H: NCC1NCc2ns[c]c2C1Cl + [H] | 491.5
- N-H: [NH]CC1NCc2nscc2C1Cl + [H] | 417.1
- N-H: NCC1[N]Cc2nscc2C1Cl + [H] | 404.8
- C-H: N[CH]C1NCc2nscc2C1Cl + [H] | 383.9
- C-N: [NH2] + [CH2]C1NCc2nscc2C1Cl | 368.4
- C-H: NCC1NCc2nscc2[C]1Cl + [H] | 367.5
- C-H: NCC1N[CH]c2nscc2C1Cl + [H] | 336.0
- C-C: [CH2]N + ClC1[CH]NCc2nscc21 | 316.5
- C-Cl: NCC1[CH]c2csnc2CN1 + [Cl] | 310.3

### CC(=O)Nc1cc2cccc(C#N)c2[nH]1

- C-C: CC(=O)Nc1cc2ccc[c]c2[nH]1 + [C]#N | 569.8
- C-H: CC(=O)Nc1[c]c2cccc(C#N)c2[nH]1 + [H] | 505.7
- C-N: CC([NH])=O + N#Cc1cccc2c[c][nH]c12 | 499.1
- C-H: CC(=O)Nc1cc2cc[c]c(C#N)c2[nH]1 + [H] | 480.5
- C-H: CC(=O)Nc1cc2c[c]cc(C#N)c2[nH]1 + [H] | 474.9
- C-H: CC(=O)Nc1cc2[c]ccc(C#N)c2[nH]1 + [H] | 473.9
- C-H: [CH2]C(=O)Nc1cc2cccc(C#N)c2[nH]1 + [H] | 408.9
- C-C: [CH3] + N#Cc1cccc2cc(N[C]=O)[nH]c12 | 381.3
- N-H: CC(=O)NC1=Cc2cccc(C#N)c2[N]1 + [H] | 377.2
- N-H: CC(=O)[N]c1cc2cccc(C#N)c2[nH]1 + [H] | 361.7
- C-N: C[C]=O + N#Cc1cccc2cc([NH])[nH]c12 | 320.0